**Dissociation curves, computed (gas phase, molecules kept rigid in the shapes that they have in contact, zero with the same shapes far apart, machine-learned potential, ±0.1 kcal/mol)**

bromoethane (CCBr) and fluoromethane (CF), Br···C:

distance (Å),interaction energy (kcal/mol)
3.33,-1.3
3.53,-2.7
3.73,-3.0
3.93,-2.8
4.13,-2.4
4.43,-1.9
4.73,-1.5
5.23,-0.9
5.73,-0.6
6.73,-0.3
7.73,-0.2
9.73,-0.1

[SiH3]OC[C@@H]1CO1 and chloroform (ClC(Cl)Cl), Si···Cl:

distance (Å),interaction energy (kcal/mol)
3.49,-2.3
3.69,-5.0
3.89,-5.6
4.09,-5.2
4.29,-4.5
4.59,-3.4
4.89,-2.5
5.39,-1.5
5.89,-0.9
6.89,-0.4
7.89,-0.2
9.89,-0.1

N#C/C=C/CN and acetamide (CC(N)=O), N···H:

distance (Å),interaction energy (kcal/mol)
1.78,-3.9
1.98,-7.8
2.18,-8.6
2.38,-8.1
2.58,-7.2
2.88,-5.7
3.18,-4.4
3.68,-2.9
4.18,-2.0
5.18,-1.0
6.18,-0.6
8.18,-0.3